Geometry of CO/C(CF)=N/CN, C4H9FN2O (calculated, isolated molecules, Å, at the energy minimum)

Rotational constants (GHz): 2.736, 1.539, 1.090

17
CO/C(CF)=N/CN C4H9FN2O
H -1.155 2.276 1.429
H 1.179 -1.139 2.135
C 0.173 -0.594 -0.252
F -1.979 -0.341 -1.230
C -0.728 -0.905 -1.425
H 2.481 -0.919 0.960
N 0.417 0.527 0.278
C -0.213 1.728 -0.276
H 0.531 2.519 -0.222
C 1.667 -1.573 1.265
H -0.848 -1.981 -1.514
O 0.734 -1.734 0.198
N -1.384 2.159 0.451
H 2.032 -2.570 1.483
H -2.098 1.445 0.392
H -0.494 1.602 -1.323
H -0.317 -0.499 -2.349